**Enthalpies of isomers, calculated (isolated molecules, 298.15 K)**

C6H7NO5 (±2 kJ/mol)

isomer,relative enthalpy (kJ/mol)
O=C(O)[C@@H]1CC(=O)N(C(=O)O)C1,0.0
O=C(O)C[C@@H]1C(=O)NC(=O)[C@H]1O,36.8
N#CCCOC(=O)OCC(=O)O,144.6
O=C(O)C/C=C/C(=O)C[N+](=O)[O-],458.3

C5H11NOS2 (±0.8 kJ/mol)

isomer,relative enthalpy (kJ/mol)
CN(/C=C/[S@@](C)=O)CS,0.0
CN(/C=C\[S@@](C)=O)CS,18.2

C12H16N2 (±1 kJ/mol)

isomer,relative enthalpy (kJ/mol)
c1ccc(C[C@@H]2CCN[C@H]3N[C@@H]23)cc1,0.0
c1ccc(C[C@@H]2CCN[C@@H]3N[C@H]23)cc1,0.9

C6H7N3O2 (±2 kJ/mol)

isomer,relative enthalpy (kJ/mol)
CC(=O)Nc1cc(C=O)[nH]n1,0.0
NCc1ccc([N+](=O)[O-])cn1,265.9
CO/C(=N/O)c1ccnnc1,293.9
O=[N+]([O-])[C@@H]1CCc2n[nH]cc21,302.7
O=[N+]([O-])c1cc(C2CC2)[nH]n1,388.5

C10H17NO2 (±1 kJ/mol)

isomer,relative enthalpy (kJ/mol)
C=C[C@@H](N/C=C\C(C)C)OC(C)=O,0.0
C=C[C@@H](N/C=C/C(C)C)OC(C)=O,3.3

C9H9N3 (±0.9 kJ/mol)

isomer,relative enthalpy (kJ/mol)
Cc1ccc(/C=C/N=[N+]=[N-])cc1,0.0
Cc1ccc(/C=C\N=[N+]=[N-])cc1,0.4

C11H19N (±2 kJ/mol)

isomer,relative enthalpy (kJ/mol)
NC[C@@H]1CCC=C[C@H]1C1CCC1,0.0
CC(C)[C@H]1C=C[C@@H](N(C)C)C=C1,8.8
C=C(C)[C@@H]1C=CCC[C@H]1N(C)C,19.7
C=CC[C@@H]1C=CCC[C@H]1N(C)C,27.8
CN(C)C1=CCC[C@@H]1C1CCC1,35.5
CN(C)[C@@H]1CCC=C1C1CCC1,47.3
CN(C)[C@@H]1CCC=C[C@H]1C1CC1,57.3
CN(C)/C(=C/C1CCC1)C1CC1,138.3

C8H12N2OS (±0.9 kJ/mol)

isomer,relative enthalpy (kJ/mol)
CC(C)c1cnsc1/C=C/NO,0.0
CC(C)c1cnsc1/C=C\NO,0.2